Computed conformers (gas phase, atoms numbered as in the SMILES, hydrogens last, machine-learned potential, ±0.4 kJ/mol)

NC[C@@H]1CC[C@@H](NC(=O)[C@]2(O)Cc3nnsc32)CC1

conformer	shape	ΔE (kJ/mol)
1	H20-N1-C2-C3 76°; N1-C2-C3-C4 -62°; C5-C6-N7-C8 -155°; C6-N7-C8-O9 4°; N7-C8-C10-O11 -167°; C2 on C3 equatorial; N7 on C6 equatorial; hydrogen bond O11-H···O9 1.94 Å	0.00
2	H20-N1-C2-C3 61°; N1-C2-C3-C4 -63°; C5-C6-N7-C8 -85°; C6-N7-C8-O9 -3°; N7-C8-C10-O11 -174°; C2 on C3 equatorial; N7 on C6 equatorial; hydrogen bond O11-H···O9 1.92 Å	0.98
3	H20-N1-C2-C3 74°; N1-C2-C3-C4 -62°; C5-C6-N7-C8 62°; C6-N7-C8-O9 1°; N7-C8-C10-O11 -169°; C2 on C3 equatorial; N7 on C6 equatorial; hydrogen bond O11-H···O9 1.92 Å	7.56
4	H20-N1-C2-C3 75°; N1-C2-C3-C4 -60°; C5-C6-N7-C8 -76°; C6-N7-C8-O9 -3°; N7-C8-C10-O11 -172°; C2 on C3 axial; N7 on C6 axial; hydrogen bond O11-H···O9 1.93 Å	9.10
5	H20-N1-C2-C3 168°; N1-C2-C3-C4 -177°; C5-C6-N7-C8 -162°; C6-N7-C8-O9 4°; N7-C8-C10-O11 -167°; C2 on C3 axial; N7 on C6 axial; hydrogen bond O11-H···O9 1.94 Å	9.80

CCC(C)(C)c1ncc2nn(B(O)O)c(OC)c2c1C#N

conformer	shape	ΔE (kJ/mol)
1	C1-C2-C3-C4 -66°; C2-C3-C6-N7 -120°; N10-N11-B12-O13 175°; N11-B12-O13-H34 -3°; N11-B12-O14-H35 1°; hydrogen bond O14-H···N10 2.23 Å	0.00
2	C1-C2-C3-C4 61°; C2-C3-C6-N7 -113°; N10-N11-B12-O13 -5°; N11-B12-O13-H34 1°; N11-B12-O14-H35 -3°; hydrogen bond O13-H···N10 2.22 Å	4.42
3	C1-C2-C3-C4 176°; C2-C3-C6-N7 -119°; N10-N11-B12-O13 173°; N11-B12-O13-H34 -180°; N11-B12-O14-H35 1°; hydrogen bond O14-H···N10 2.17 Å	4.42

C(Cc1ccccc1)=C(C1CC1)C1CC1

conformer	shape	ΔE (kJ/mol)
1	C9-C1-C2-C3 -100°; C1-C2-C3-C4 -120°; C1-C9-C10-C11 130°; C1-C9-C13-C14 -96°	0.00
2	C9-C1-C2-C3 -60°; C1-C2-C3-C4 135°; C1-C9-C10-C11 -174°; C1-C9-C13-C14 -24°	2.66
3	C9-C1-C2-C3 -115°; C1-C2-C3-C4 -155°; C1-C9-C10-C11 -18°; C1-C9-C13-C14 54°	3.91
4	C9-C1-C2-C3 -119°; C1-C2-C3-C4 61°; C1-C9-C10-C11 -72°; C1-C9-C13-C14 16°	5.43
5	C9-C1-C2-C3 98°; C1-C2-C3-C4 45°; C1-C9-C10-C11 88°; C1-C9-C13-C14 -143°	6.95

CO[C@H]1C[C@H](OC#N)C[C@@]2(C)[C@@H](C(=O)O)C[C@](N)(C(F)(F)F)[C@H]12

conformer	shape	ΔE (kJ/mol)
1	C1-O2-C3-C4 87°; C4-C5-O6-C7 177°; C10-C12-C13-O14 84°; C12-C13-O15-H37 179°; C16-C17-N18-H40 52°; O2 on C3 equatorial; O6 on C5 axial; C11 on C10 axial; C12 on C10 equatorial; C17 on C23 equatorial	0.00
2	C1-O2-C3-C4 85°; C4-C5-O6-C7 177°; C10-C12-C13-O14 81°; C12-C13-O15-H37 178°; C16-C17-N18-H40 -68°; O2 on C3 equatorial; O6 on C5 axial; C11 on C10 axial; C12 on C10 equatorial; C17 on C23 equatorial	8.44
3	C1-O2-C3-C4 82°; C4-C5-O6-C7 -61°; C10-C12-C13-O14 78°; C12-C13-O15-H37 179°; C16-C17-N18-H40 52°; hydrogen bond N18-H···O14 2.26 Å	11.11
4	C1-O2-C3-C4 86°; C4-C5-O6-C7 62°; C10-C12-C13-O14 -92°; C12-C13-O15-H37 -179°; C16-C17-N18-H40 -68°; O2 on C3 equatorial; O6 on C5 axial; C11 on C10 axial; C12 on C10 equatorial; C17 on C23 equatorial	12.89
5	C1-O2-C3-C4 82°; C4-C5-O6-C7 -60°; C10-C12-C13-O14 -100°; C12-C13-O15-H37 -179°; C16-C17-N18-H40 51°	21.15

CC(=O)O[C@H](O)C(=O)COC(F)(F)F

conformer	shape	ΔE (kJ/mol)
1	C1-C2-O4-C5 -178°; C2-O4-C5-O6 -68°; O4-C5-O6-H19 73°; O4-C5-C7-O8 -102°; C5-C7-C9-O10 -175°; hydrogen bond O6-H···O3 2.19 Å	0.00
2	C1-C2-O4-C5 -178°; C2-O4-C5-O6 -68°; O4-C5-O6-H19 73°; O4-C5-C7-O8 -98°; C5-C7-C9-O10 -174°; hydrogen bond O6-H···O3 2.18 Å	0.46
3	C1-C2-O4-C5 -178°; C2-O4-C5-O6 -68°; O4-C5-O6-H19 74°; O4-C5-C7-O8 -102°; C5-C7-C9-O10 -175°; hydrogen bond O6-H···O3 2.20 Å	0.58
4	C1-C2-O4-C5 173°; C2-O4-C5-O6 61°; O4-C5-O6-H19 -60°; O4-C5-C7-O8 -8°; C5-C7-C9-O10 42°; hydrogen bond O6-H···O3 2.00 Å	2.57
5	C1-C2-O4-C5 -178°; C2-O4-C5-O6 -68°; O4-C5-O6-H19 74°; O4-C5-C7-O8 -4°; C5-C7-C9-O10 41°; hydrogen bond O6-H···O3 2.19 Å	3.44

CC(=O)NC/C(S)=N/O

conformer	shape	ΔE (kJ/mol)
1	C1-C2-N4-C5 -178°; C2-N4-C5-C6 -95°; N4-C5-C6-S7 68°; C5-C6-S7-H16 2°; C6-N8-O9-H17 179°	0.00
2	C1-C2-N4-C5 -180°; C2-N4-C5-C6 175°; N4-C5-C6-S7 -180°; C5-C6-S7-H16 -180°; C6-N8-O9-H17 180°	7.70
3	C1-C2-N4-C5 -169°; C2-N4-C5-C6 105°; N4-C5-C6-S7 -176°; C5-C6-S7-H16 -177°; C6-N8-O9-H17 178°	10.72
4	C1-C2-N4-C5 173°; C2-N4-C5-C6 -94°; N4-C5-C6-S7 -61°; C5-C6-S7-H16 178°; C6-N8-O9-H17 178°	14.32

17
CC(=O)NC/C(S)=N/O conformer 1, 0.00 kJ/mol
C -1.7760 0.6563 2.1726
C -0.8285 0.9436 1.0377
O -0.9501 1.9269 0.3227
N 0.1878 0.0569 0.8797
C 1.2084 0.2270 -0.1335
C 0.9063 -0.5204 -1.4016
S -0.4397 -0.0411 -2.4149
N 1.6701 -1.5086 -1.6776
O 1.2782 -2.1185 -2.8756
H -1.7161 -0.3710 2.5249
H -2.7877 0.8744 1.8444
H -1.5368 1.3251 2.9976
H 0.1871 -0.7861 1.4239
H 1.2836 1.2931 -0.3392
H 2.1605 -0.1358 0.2471
H -0.7765 0.9937 -1.6282
H 1.9293 -2.8157 -2.9801

17
CC(=O)NC/C(S)=N/O conformer 2, 7.70 kJ/mol
C -2.2465 2.0396 0.1674
C -0.8606 1.7606 -0.3563
O -0.2109 2.5924 -0.9673
N -0.3767 0.5185 -0.1119
C 0.9416 0.1594 -0.5628
C 1.3232 -1.2138 -0.0909
S 2.9182 -1.7371 -0.5863
N 0.4809 -1.8714 0.6091
O 0.9555 -3.1343 0.9815
H -2.2000 2.9022 0.8275
H -2.8873 2.2968 -0.6726
H -2.6767 1.1963 0.7027
H -0.8975 -0.1596 0.4138
H 1.6743 0.8833 -0.2001
H 0.9962 0.1881 -1.6536
H 2.8423 -2.9318 0.0085
H 0.2240 -3.4893 1.4913

17
CC(=O)NC/C(S)=N/O conformer 3, 10.72 kJ/mol
C -0.4078 2.1537 1.8418
C 0.4842 1.5388 0.7937
O 1.6965 1.5367 0.8907
N -0.1713 0.9962 -0.2772
C 0.5356 0.1737 -1.2199
C 0.2383 -1.2978 -1.0680
S 1.1652 -2.3382 -2.1284
N -0.6559 -1.6529 -0.2281
O -0.8470 -3.0418 -0.2063
H -0.4667 1.4683 2.6858
H 0.0460 3.0773 2.1877
H -1.4130 2.3512 1.4762
H -1.1586 0.8393 -0.1805
H 0.2964 0.4665 -2.2439
H 1.5995 0.3463 -1.0606
H 0.5673 -3.4703 -1.7440
H -1.5086 -3.1469 0.4809

17
CC(=O)NC/C(S)=N/O conformer 4, 14.32 kJ/mol
C 2.3009 -0.0033 -1.7907
C 1.6727 0.0372 -0.4202
O 2.0791 -0.6402 0.5029
N 0.6137 0.8921 -0.2906
C -0.1806 0.9200 0.9164
C -1.4008 0.0409 0.8380
S -2.5526 0.4372 -0.4259
N -1.4978 -0.9003 1.6961
O -2.6755 -1.6424 1.5426
H 3.3808 -0.0075 -1.6770
H 2.0093 -0.9345 -2.2733
H 2.0015 0.8306 -2.4221
H 0.2669 1.3490 -1.1141
H 0.4401 0.5574 1.7315
H -0.4858 1.9463 1.1208
H -3.3864 -0.5738 -0.1626
H -2.5856 -2.3087 2.2279